**Computed bond lengths and angles of CC(=O)[C@]12CCC[C@H]3NCCC[C@@]31OCC2 (isolated molecules, atoms numbered as in the SMILES, hydrogens last)**

bond,length (Å)
C1-C2,1.510
C2=O3,1.214
C2-C4,1.518
C4-C5,1.547
C5-C6,1.522
C6-C7,1.523
C7-C8,1.517
C8-N9,1.459
N9-C10,1.457
C10-C11,1.519
C11-C12,1.526
C12-C13,1.532
C13-O14,1.430
O14-C15,1.425
C15-C16,1.538
C13-C4,1.550
C16-C4,1.536
C13-C8,1.531

angle,value (degrees)
C1-C2-O3,120.5
C1-C2-C4,117.4
O3-C2-C4,122.0
C2-C4-C5,107.1
C2-C4-C13,115.8
C2-C4-C16,114.2
C5-C4-C13,110.2
C5-C4-C16,108.3
C13-C4-C16,100.9
C4-C5-C6,113.6
C5-C6-C7,110.0
C6-C7-C8,110.2
C7-C8-N9,110.6
C7-C8-C13,112.3